Tautomeric equilibria, computed (gas phase, 298.15 K, ±0.5 kcal/mol)

tautomer A: tautomer B; ΔH (A to B) (kcal/mol); ΔG (A to B) (kcal/mol)
CC(=O)NC(O)C=CCc1ccccc1: CC(O)=NC(O)C=CCc1ccccc1; 14.5; 14.3
CC(=O)NC(O)C=CCc1ccccc1: C=C(O)NC(O)C=CCc1ccccc1; 26.4; 27.2
CC(=O)NC=CC(O)CC(=O)O: CC(O)=NC=CC(O)CC(=O)O; 14.3; 14.8
CC(=O)NC=CC(O)CC(=O)O: C=C(O)NC=CC(O)CC(=O)O; 25.2; 25.6
CC(=O)NC=CC(O)CC(=O)O: CC(=O)N=CCC(O)C=C(O)O; 29.2; 29.9
CC(=O)NC=CC(O)CC(=O)O: CC(=O)NC=CC(O)C=C(O)O; 25.7; 25.2
CC(=O)OC=CC(O)c1ccccc1: C=C(O)OC=CC(O)c1ccccc1; 25.9; 26.5
CCC(O)C=C[N+](=O)[O-]: CCC(O)C=C=[N+]([O-])O; 37.2; 36.8
CCC=CC(O)C=O: CC=CCC(=O)CO; -4.7; -4.9
CCC=CC(O)C=O: CC=CC=C(O)CO; 2.0; 2.1
CCC=CC(O)C=O: CCC=CC(O)=CO; 1.6; 1.8
CCC=CC(O)C=O: CCC=CC(=O)CO; -6.7; -6.4
COC(=O)C(O)C=Cc1ccc(C#N)cc1: COC(O)=C(O)C=Cc1ccc(C#N)cc1; 20.0; 19.9
COC(=O)C(O)C=Cc1ccc(C#N)cc1: COC(O)C(=O)C=Cc1ccc(C#N)cc1; 12.6; 12.5